Isomers, computed (gas phase, 298.15 K):

C6H5F3O3 (±0.9 kJ/mol):

{"isomer": "O=CCC(=O)/C=C\\OC(F)(F)F", "delta_h_relative_to_the_lowest_isomer_listed_kj_per_mol": 6.0}
{"isomer": "O=CCC(=O)/C=C/OC(F)(F)F", "delta_h_relative_to_the_lowest_isomer_listed_kj_per_mol": 0.0}

C15H16N4O2 (±1.3 kJ/mol):

{"isomer": "COC(=O)[C@H]1CN[C@@H](/C=C/c2cnc3cnncc3c2)C1", "delta_h_relative_to_the_lowest_isomer_listed_kj_per_mol": 1.8}
{"isomer": "COC(=O)[C@H]1CN[C@@H](/C=C\\c2cnc3cnncc3c2)C1", "delta_h_relative_to_the_lowest_isomer_listed_kj_per_mol": 0.0}
{"isomer": "COC(=O)[C@H]1CN[C@H](/C=C\\c2cnc3cnncc3c2)C1", "delta_h_relative_to_the_lowest_isomer_listed_kj_per_mol": 4.8}
{"isomer": "COC(=O)[C@H]1CN[C@H](/C=C/c2cnc3cnncc3c2)C1", "delta_h_relative_to_the_lowest_isomer_listed_kj_per_mol": 4.0}

C18H19N3O3 (±4 kJ/mol):

{"isomer": "C#Cc1cccc(C(C)(C)C)c1/C(=N\\OC)C(=O)Oc1cnc[nH]1", "delta_h_relative_to_the_lowest_isomer_listed_kj_per_mol": 313.7}
{"isomer": "NC(=O)[C@]12CCOC[C@@]1(/N=C/c1ccnc3c(O)cccc13)CC2", "delta_h_relative_to_the_lowest_isomer_listed_kj_per_mol": 0.0}

C13H24N4OS (±1.2 kJ/mol):

{"isomer": "O[C@H]([C@H]1C[C@H]2N[C@H]3SCC[C@H]3[C@@H]2CN1)N1CCNC1", "delta_h_relative_to_the_lowest_isomer_listed_kj_per_mol": 0.0}
{"isomer": "O[C@H]([C@@H]1C[C@H]2N[C@@H]3SCC[C@H]3[C@H]2CN1)N1CCNC1", "delta_h_relative_to_the_lowest_isomer_listed_kj_per_mol": 40.5}
{"isomer": "O[C@H]([C@H]1C[C@@H]2N[C@H]3SCC[C@H]3[C@@H]2CN1)N1CCNC1", "delta_h_relative_to_the_lowest_isomer_listed_kj_per_mol": 0.0}
{"isomer": "O[C@H]([C@H]1C[C@@H]2N[C@@H]3SCC[C@H]3[C@H]2CN1)N1CCNC1", "delta_h_relative_to_the_lowest_isomer_listed_kj_per_mol": 92.5}

C13H19N3S2 (±1.2 kJ/mol):

{"isomer": "c1cnnc(CC[C@H]2CCN[C@H]3SCS[C@@H]3C2)c1", "delta_h_relative_to_the_lowest_isomer_listed_kj_per_mol": 13.4}
{"isomer": "c1cnnc(CC[C@H]2CCN[C@@H]3SCS[C@@H]3C2)c1", "delta_h_relative_to_the_lowest_isomer_listed_kj_per_mol": 4.2}
{"isomer": "c1cnnc(CC[C@H]2CCN[C@H]3SCS[C@H]3C2)c1", "delta_h_relative_to_the_lowest_isomer_listed_kj_per_mol": 0.0}
{"isomer": "c1cnnc(CC[C@H]2CCN[C@@H]3SCS[C@H]3C2)c1", "delta_h_relative_to_the_lowest_isomer_listed_kj_per_mol": 9.9}

C4H6FNO (±0.7 kJ/mol):

{"isomer": "O=C[C@H]1C[N@@]1CF", "delta_h_relative_to_the_lowest_isomer_listed_kj_per_mol": 11.5}
{"isomer": "O=C[C@H]1C[N@]1CF", "delta_h_relative_to_the_lowest_isomer_listed_kj_per_mol": 0.0}

C10H20N2O2 (±1 kJ/mol):

{"isomer": "NN[C@H]1CC[C@@H](CO[C@H]2CCCO2)C1", "delta_h_relative_to_the_lowest_isomer_listed_kj_per_mol": 7.4}
{"isomer": "NN[C@H]1CC[C@H](CO[C@@H]2CCCO2)C1", "delta_h_relative_to_the_lowest_isomer_listed_kj_per_mol": 4.3}
{"isomer": "NN[C@H]1CC[C@H](CO[C@H]2CCCO2)C1", "delta_h_relative_to_the_lowest_isomer_listed_kj_per_mol": 10.3}
{"isomer": "NN[C@H]1CC[C@@H](CO[C@@H]2CCCO2)C1", "delta_h_relative_to_the_lowest_isomer_listed_kj_per_mol": 0.0}

C8H12O2 (±0.8 kJ/mol):

{"isomer": "CO[C@@H]1C=C[C@H](CO)C=C1", "delta_h_relative_to_the_lowest_isomer_listed_kj_per_mol": 0.0}
{"isomer": "CO[C@@H]1C=C[C@@H](CO)C=C1", "delta_h_relative_to_the_lowest_isomer_listed_kj_per_mol": 0.4}